# Calculated enthalpies of isomers (isolated molecules, 298.15 K, machine-learned potential, ±1 kJ/mol)

## C4H7ClF2OS

isomer                      enthalpy above the lowest of these (kJ/mol)
C[S@@](=O)C[C@H](Cl)C(F)F   0
C[S@@](=O)C[C@@H](Cl)C(F)F  4

## C11H13NO2

isomer                    enthalpy above the lowest of these (kJ/mol)
Cc1ccc(CC(=O)/N=C/CO)cc1  0
Cc1ccc(CC(=O)/N=C\CO)cc1  5

## C7H9F3O2S

isomer                          enthalpy above the lowest of these (kJ/mol)
C=C(CO/C=C/[S@@](C)=O)C(F)(F)F  0
C=C(CO/C=C\[S@@](C)=O)C(F)(F)F  11

## C7H13N5O

isomer                    enthalpy above the lowest of these (kJ/mol)
CO/N=C/c1nnn(C(C)(C)C)n1  0
CO/N=C\c1nnn(C(C)(C)C)n1  5

## C18H21N3O

isomer                                          enthalpy above the lowest of these (kJ/mol)
O=C(CC[C@@H]1Cc2cccnc2C1)[C@@H]1CCCc2c[nH]nc21  0
O=C(CC[C@@H]1Cc2cccnc2C1)[C@H]1CCCc2c[nH]nc21   6

## C5H10ClNS

isomer                  enthalpy above the lowest of these (kJ/mol)
C[C@@]1(N)SCC[C@@H]1Cl  0
C[C@@]1(N)SCC[C@H]1Cl   1